Distorted molecules: calculated positions (Å), displacements from the relaxed shape (Å), forces (eV/Å, ±0.009) and work on the way back, half of force times distance (eV); atoms in the order of the SMILES, hydrogens last

# CC(C)C[C@H](N)c1ccco1

{"atoms": ["C", "C", "C", "C", "C", "N", "C", "C", "C", "C", "O", "H", "H", "H", "H", "H", "H", "H", "H", "H", "H", "H", "H", "H", "H", "H"],
 "positions": [[-1.43, -0.072, 2.876], [-1.204, 0.694, 1.738], [-0.577, 2.16, 1.724], [-0.302, -0.303, 0.619], [-0.004, 0.482, -0.714], [-1.352, 0.514, -1.283], [0.886, -0.421, -1.426], [1.539, -1.716, -1.284], [2.148, -2.083, -2.4], [2.068, -0.978, -3.332], [1.385, -0.114, -2.739], [-2.093, 0.563, 3.487], [-0.383, 0.007, 3.418], [-1.684, -1.111, 2.811], [-2.072, 0.669, 0.981], [-1.238, 2.601, 2.394], [0.433, 2.05, 2.259], [-0.72, 2.589, 0.79], [0.703, -0.44, 1.235], [-0.702, -1.12, 0.679], [0.553, 1.35, -0.646], [-1.87, -0.222, -1.491], [-1.091, 1.027, -2.422], [1.362, -2.326, -0.425], [2.77, -3.07, -2.629], [2.529, -0.818, -4.19]],
 "displacements": [[-0.109, -0.061, -0.045], [-0.056, 0.025, 0.169], [0.027, 0.08, -0.024], [-0.06, -0.118, -0.065], [-0.006, 0.11, -0.001], [-0.074, -0.099, 0.105], [-0.027, 0.107, 0.058], [0.082, 0.036, -0.021], [-0.069, -0.004, 0.035], [-0.007, 0.051, -0.056], [0.098, -0.043, -0.022], [-0.085, 0.014, -0.069], [-0.019, 0.084, -0.024], [0.028, -0.088, -0.001], [0.051, -0.072, -0.102], [-0.007, -0.045, -0.043], [0.027, -0.003, 0.097], [-0.145, -0.035, -0.015], [-0.02, -0.124, 0.055], [-0.02, 0.064, 0.094], [0.058, 0.006, -0.017], [-0.109, 0.049, 0.015], [0.014, 0.061, -0.1], [0.025, 0.023, -0.048], [-0.018, -0.099, -0.009], [0.077, -0.006, 0.068]],
 "forces": [[2.353, 1.096, 5.102], [0.981, 0.069, -9.815], [0.436, -4.429, 3.023], [7.222, 11.946, 4.063], [-2.47, -5.932, 1.148], [4.013, 9.296, -4.518], [4.551, -4.544, -3.5], [-4.053, 2.66, 3.562], [4.063, -1.923, -5.583], [-0.015, -6.166, 5.449], [-3.916, 5.938, 1.91], [-0.186, -0.988, 0.462], [-1.843, -0.636, -0.31], [-0.439, -0.233, -0.297], [0.399, 0.784, 1.654], [-0.889, 1.658, 1.351], [-1.111, 0.706, -1.396], [0.568, 0.702, -1.6], [-1.544, 0.225, -1.309], [-4.708, -8.922, -0.783], [-0.129, 2.453, 0.621], [-1.829, -4.813, -0.753], [-1.621, -1.98, 4.131], [0.168, -0.238, 0.359], [-1.611, 2.348, 0.755], [1.613, 0.919, -3.722]],
 "work": [[0.276], [0.856], [0.208], [1.054], [0.319], [0.846], [0.406], [0.156], [0.234], [0.31], [0.341], [0.015], [0.005], [-0.004], [0.102], [0.063], [0.084], [0.041], [0.035], [0.275], [0.002], [0.024], [0.278], [0.009], [0.105], [0.067]]}

Sum of the work: 6.107 eV. Energy above the relaxed shape: 6.355 eV

# CO/C(CC(N)=O)=N/CC(N)=O

{"atoms": ["C", "O", "C", "C", "C", "N", "O", "N", "C", "C", "N", "O", "H", "H", "H", "H", "H", "H", "H", "H", "H", "H", "H"],
 "positions": [[-0.189, 0.276, -2.942], [-1.041, 0.127, -1.825], [-0.686, -0.224, -0.709], [-1.673, -0.353, 0.219], [-2.425, 0.945, 0.431], [-1.414, 1.946, 0.681], [-3.56, 1.165, 0.255], [0.635, -0.635, -0.727], [1.223, -1.217, 0.308], [1.825, -0.211, 1.437], [2.813, -0.637, 2.085], [1.192, 0.854, 1.546], [-0.6, 0.8, -3.724], [0.607, 0.888, -2.681], [0.205, -0.723, -3.389], [-2.478, -0.954, -0.042], [-1.368, -0.818, 1.196], [-0.407, 1.547, 1.081], [-1.719, 2.747, 1.143], [0.364, -1.893, 1.187], [1.714, -2.015, 0.325], [3.249, 0.175, 2.733], [3.488, -1.299, 1.64]],
 "displacements": [[-0.117, -0.014, 0.06], [-0.005, -0.015, 0.137], [-0.098, 0.155, 0.101], [0.041, 0.079, 0.035], [-0.097, 0.001, -0.012], [0.03, 0.062, -0.162], [-0.041, 0.02, -0.048], [0.011, 0.111, -0.019], [0.103, 0.085, -0.214], [0.102, 0.012, 0.028], [-0.057, -0.077, 0.048], [0.011, -0.001, -0.039], [0.012, 0.069, 0.108], [-0.131, -0.052, -0.003], [-0.138, -0.047, -0.11], [0.033, 0.101, 0.171], [0.009, 0.025, 0.063], [0.081, -0.095, 0.015], [0.089, -0.038, 0.055], [0.004, -0.087, 0.057], [-0.165, 0.03, 0.045], [-0.049, 0.063, 0.087], [0.126, 0.104, -0.172]],
 "forces": [[1.558, -3.051, 0.163], [-3.978, 2.814, -6.125], [10.163, -3.79, -0.258], [-3.245, -0.747, 5.273], [5.715, 2.264, 0.815], [2.047, -3.507, 0.624], [-2.929, 0.093, -0.133], [-3.998, 1.463, -1.293], [-4.921, 4.453, 7.621], [-6.436, 1.148, -5.503], [6.408, 1.014, 4.28], [1.369, -0.751, 0.957], [-2.248, 0.914, -1.368], [1.877, 0.607, 0.833], [-0.713, 1.544, 1.282], [-1.089, -1.671, -1.351], [0.232, 0.87, -0.795], [-3.252, 1.206, -1.277], [-0.647, 1.532, 0.633], [1.343, 1.838, -1.641], [4.94, -6.379, -1.725], [-1.074, -2.82, -1.804], [-1.122, 0.956, 0.792]],
 "work": [[0.065], [0.431], [0.805], [0.004], [0.281], [0.129], [-0.064], [-0.071], [0.88], [0.398], [0.119], [0.011], [0.056], [0.14], [0.058], [0.218], [0.013], [0.199], [0.04], [0.124], [0.542], [0.141], [0.089]]}

Sum of the work: 4.605 eV. Energy above the relaxed shape: 5.024 eV